## Tautomeric equilibria, computed (gas phase, 298.15 K, ±2 kJ/mol)

| tautomer A | tautomer B | ΔH (A to B) (kJ/mol) | ΔG (A to B) (kJ/mol) | B at equilibrium (%) |
| --- | --- | --- | --- | --- |
| CC(=O)OC(=O)C(C)O | CC(=O)OC(O)C(C)=O | 8.7 | 6.9 | 6 |
| C=C(O)OC(=O)C(C)O | CC(=O)OC(O)C(C)=O | -65.9 | -71.0 | >99 |
| C=C(O)OC(O)=C(C)O | CC(=O)OC(O)C(C)=O | -155.4 | -160.0 | >99 |
| C=C(O)C(O)OC(C)=O | CC(=O)OC(O)C(C)=O | -40.3 | -44.3 | >99 |
| CC(=O)OCC(O)C(=O)C(N)=O | CC(=O)OCC(=O)C(O)C(N)=O | -13.4 | -16.0 | >99 |
| CC(=O)OCC(=O)C(O)=C(N)O | CC(=O)OCC(=O)C(O)C(N)=O | -45.4 | -48.1 | >99 |
| C=C(O)OCC(=O)C(O)=C(N)O | CC(=O)OCC(=O)C(O)C(N)=O | -158.9 | -159.4 | >99 |
| CC(=O)OCC(O)C(=O)C(=N)O | CC(=O)OCC(=O)C(O)C(N)=O | -59.1 | -60.7 | >99 |
| CC(=O)OCC(O)C(=O)CO | CC(=O)OCC(=O)C(O)CO | -3.7 | -1.3 | 63 |
| CC(=O)OCC(O)C(O)C=O | CC(=O)OCC(=O)C(O)CO | -10.1 | -8.2 | 96 |
| C=C(O)OCC(=O)C(O)CO | CC(=O)OCC(=O)C(O)CO | -118.4 | -116.1 | >99 |
| C=C(O)OCC(O)C(=O)CO | CC(=O)OCC(=O)C(O)CO | -115.2 | -112.1 | >99 |
| C=C(O)OCC(O)=C(O)O | CC(=O)OCC(=O)C(O)O | -142.7 | -139.8 | >99 |
| C=C(O)OC=C(O)C(O)O | CC(=O)OCC(=O)C(O)O | -150.4 | -148.9 | >99 |
| C=C(O)OCC(=O)C(O)O | CC(=O)OCC(=O)C(O)O | -111.2 | -110.9 | >99 |
| CC(=O)OC=C(O)C(O)O | CC(=O)OCC(=O)C(O)O | -41.2 | -37.6 | >99 |
| CC(C)(C)CC(O)=C(O)C=O | CC(C)(C)CC(=O)C(O)C=O | 6.5 | 4.0 | 16 |
| CC(C)(C)CC(O)C(=O)C=O | CC(C)(C)CC(=O)C(O)C=O | -26.3 | -25.1 | >99 |
| CC(C)(C)C=C(O)C(O)C=O | CC(C)(C)CC(=O)C(O)C=O | -45.0 | -45.9 | >99 |
| CC(C)(C)CC(=O)C(=O)CO | CC(C)(C)CC(=O)C(O)C=O | -1.6 | -0.5 | 55 |
| CC(C)=C(O)C(O)CC#N | CC(C)C(O)C(=O)CC#N | -30.2 | -28.1 | >99 |
| CC(C)C(O)=C(O)CC#N | CC(C)C(O)C(=O)CC#N | -35.3 | -33.5 | >99 |
| CC(C)C(O)C(O)=CC#N | CC(C)C(O)C(=O)CC#N | -15.4 | -16.9 | >99 |
| CC(C)C(=O)C(O)CC#N | CC(C)C(O)C(=O)CC#N | 8.9 | 8.7 | 3 |
| CC(C)=C(O)C(O)CC(C)(C)C | CC(C)C(O)C(=O)CC(C)(C)C | -54.9 | -52.0 | >99 |
| CC(C)C(=O)C(O)CC(C)(C)C | CC(C)C(O)C(=O)CC(C)(C)C | -5.8 | -4.3 | 85 |
| CC(C)C(O)C(O)=CC(C)(C)C | CC(C)C(O)C(=O)CC(C)(C)C | -54.9 | -54.2 | >99 |
| CC(C)C(O)=C(O)CC(C)(C)C | CC(C)C(O)C(=O)CC(C)(C)C | -44.0 | -42.4 | >99 |
| CC(C)CC(O)=C(O)C1CO1 | CC(C)CC(=O)C(O)C1CO1 | -27.4 | -27.9 | >99 |
| CC(C)CC(O)C(=O)C1CO1 | CC(C)CC(=O)C(O)C1CO1 | -8.6 | -8.2 | 96 |
| CC(C)CC(O)C(O)=C1CO1 | CC(C)CC(=O)C(O)C1CO1 | -103.7 | -100.6 | >99 |
| CC(C)C=C(O)C(O)C1CO1 | CC(C)CC(=O)C(O)C1CO1 | -46.9 | -45.5 | >99 |
| CC(C)CC(O)C(=O)CC(=O)O | CC(C)CC(=O)C(O)CC(=O)O | -9.7 | -9.4 | 98 |
| CC(C)C=C(O)C(O)CC(=O)O | CC(C)CC(=O)C(O)CC(=O)O | -44.8 | -43.1 | >99 |
| CC(C)CC(O)C(=O)C=C(O)O | CC(C)CC(=O)C(O)CC(=O)O | -28.3 | -30.5 | >99 |
| CC(C)CC(=O)C(O)C=C(O)O | CC(C)CC(=O)C(O)CC(=O)O | -83.3 | -83.4 | >99 |
| CC(O)=C(O)Cc1ccc([N+](=O)[O-])cc1 | CC(O)C(=O)Cc1ccc([N+](=O)[O-])cc1 | -32.6 | -31.2 | >99 |
| CC(O)C(O)=Cc1ccc([N+](=O)[O-])cc1 | CC(O)C(=O)Cc1ccc([N+](=O)[O-])cc1 | -25.5 | -25.8 | >99 |
| C=C(O)C(O)Cc1ccc([N+](=O)[O-])cc1 | CC(O)C(=O)Cc1ccc([N+](=O)[O-])cc1 | -45.8 | -46.5 | >99 |
| CC(=O)C(O)Cc1ccc([N+](=O)[O-])cc1 | CC(O)C(=O)Cc1ccc([N+](=O)[O-])cc1 | 7.2 | 7.5 | 5 |
| CCC(O)C(=O)OC(F)(F)F | CCC(=O)C(O)OC(F)(F)F | 26.1 | 24.1 | <1 |
| CC=C(O)C(O)OC(F)(F)F | CCC(=O)C(O)OC(F)(F)F | -43.4 | -43.7 | >99 |
| CCC(O)=C(O)OC(F)(F)F | CCC(=O)C(O)OC(F)(F)F | -57.9 | -59.5 | >99 |
| CCC(O)C(=O)[Si](C)(C)C | CCC(=O)C(O)[Si](C)(C)C | -24.0 | -24.2 | >99 |
| CCC(O)=C(O)[Si](C)(C)C | CCC(=O)C(O)[Si](C)(C)C | -56.2 | -52.4 | >99 |
| CC=C(O)C(O)[Si](C)(C)C | CCC(=O)C(O)[Si](C)(C)C | -53.8 | -52.0 | >99 |